Calculated conformers (gas phase, atoms numbered as in the SMILES, hydrogens last, ±0.4 kJ/mol)

C=C(C)[C@H]1O[C@@H]1CO:

conformer: shape, ΔE (kJ/mol)
1: C1-C2-C4-O5 2°; O5-C6-C7-O8 -40°; C6-C7-O8-H18 49°, 0.0
2: C1-C2-C4-O5 4°; O5-C6-C7-O8 72°; C6-C7-O8-H18 -58°, 3.8
3: C1-C2-C4-O5 -113°; O5-C6-C7-O8 -40°; C6-C7-O8-H18 49°, 5.8
4: C1-C2-C4-O5 -111°; O5-C6-C7-O8 72°; C6-C7-O8-H18 -57°, 9.4
5: C1-C2-C4-O5 3°; O5-C6-C7-O8 -163°; C6-C7-O8-H18 -170°, 10.6

C=C[C@H](C)CN(C)C:

1: C1-C2-C3-C4 -121°; C2-C3-C5-N6 177°; C3-C5-N6-C7 68°, 0.0
2: C1-C2-C3-C4 3°; C2-C3-C5-N6 -177°; C3-C5-N6-C7 69°, 1.0
3: C1-C2-C3-C4 -108°; C2-C3-C5-N6 -50°; C3-C5-N6-C7 -64°, 1.0
4: C1-C2-C3-C4 -2°; C2-C3-C5-N6 -56°; C3-C5-N6-C7 168°, 1.7
5: C1-C2-C3-C4 120°; C2-C3-C5-N6 -179°; C3-C5-N6-C7 68°, 3.4

COC(=O)/C(=N/O)c1ccc(C(=O)N(CO)c2cnsn2)nn1:

1: C1-O2-C3-O4 -1°; O2-C3-C5-N6 -34°; C5-N6-O7-H27 -178°; C3-C5-C8-C9 128°; C10-C11-C12-O13 -36°; hydrogen bond O16-H···N21 2.25 Å, 0.0
2: C1-O2-C3-O4 -1°; O2-C3-C5-N6 -32°; C5-N6-O7-H27 -177°; C3-C5-C8-C9 126°; C10-C11-C12-O13 -36°; hydrogen bond O16-H···N21 2.24 Å, 0.0
3: C1-O2-C3-O4 4°; O2-C3-C5-N6 -137°; C5-N6-O7-H27 177°; C3-C5-C8-C9 -141°; C10-C11-C12-O13 37°; hydrogen bond O16-H···N21 2.25 Å, 1.4
4: C1-O2-C3-O4 -1°; O2-C3-C5-N6 -34°; C5-N6-O7-H27 -178°; C3-C5-C8-C9 128°; C10-C11-C12-O13 28°; hydrogen bond O16-H···N21 2.26 Å, 8.0
5: C1-O2-C3-O4 1°; O2-C3-C5-N6 38°; C5-N6-O7-H27 177°; C3-C5-C8-C9 -132°; C10-C11-C12-O13 31°; hydrogen bond O16-H···N21 2.22 Å, 8.9